Reaction thermochemistry, computed (gas phase, 298.15 K, ±0.7 kcal/mol)

reaction	type	ΔH (kcal/mol)	ΔG (kcal/mol)
Nc1cc(C(=O)O)ccn1 + ClCl → Nc1cc(C(=O)O)cc(Cl)n1 + Cl	chlorination of the aromatic ring	-30.5	-30.0
Nc1cc(C(=O)O)ccn1 + CO → COC(=O)c1ccnc(N)c1 + O	esterification with methanol	-5.1	-3.9
Nc1cc(C(F)(F)F)ccn1 + O[N+](=O)[O-] → Nc1nccc(C(F)(F)F)c1[N+](=O)[O-] + O	nitration of the aromatic ring with nitric acid	-22.2	-20.3
Nc1cc(C(F)(F)F)ccn1 + O[N+](=O)[O-] → Nc1cc(C(F)(F)F)c([N+](=O)[O-])cn1 + O	nitration of the aromatic ring with nitric acid	-22.2	-20.5
Nc1cc(C2CC2)ccn1 + ClCl → Nc1nccc(C2CC2)c1Cl + Cl	chlorination of the aromatic ring	-29.3	-28.6
Nc1cc(C2CC2)ccn1 + ClCl → Nc1cc(C2CC2)cc(Cl)n1 + Cl	chlorination of the aromatic ring	-31.6	-31.1
Nc1cc(C=O)ccn1 + O[N+](=O)[O-] → Nc1cc(C=O)cc([N+](=O)[O-])n1 + O	nitration of the aromatic ring with nitric acid	-28.4	-27.1
Nc1cc(C=O)ccn1 + ClCl → Nc1cc(C=O)cc(Cl)n1 + Cl	chlorination of the aromatic ring	-30.5	-30.1
Nc1cc(F)ccn1 + ClCl → Nc1cc(F)cc(Cl)n1 + Cl	chlorination of the aromatic ring	-30.4	-29.9
Nc1cc(F)ccn1 + ClCl → Nc1nccc(F)c1Cl + Cl	chlorination of the aromatic ring	-27.2	-26.6
Nc1cc(S)ccn1 + O[N+](=O)[O-] → Nc1cc(S)c([N+](=O)[O-])cn1 + O	nitration of the aromatic ring with nitric acid	-27.9	-26.1
Nc1cc(S)ccn1 + O[N+](=O)[O-] → Nc1nccc(S)c1[N+](=O)[O-] + O	nitration of the aromatic ring with nitric acid	-27.2	-25.3